Molecules relaxed and distorted: calculated positions (bohr); atoms in the order of the SMILES, hydrogens last

OC[C@H](CF)CCl

Relaxed:
atom x y z
O1 -3.446 -0.771 0.553
C2 -1.450 0.359 1.958
C3 0.859 0.471 0.265
C4 0.283 2.026 -2.072
F5 2.489 2.401 -3.448
C6 1.766 -2.135 -0.519
Cl7 2.881 -3.907 2.131
H8 -4.815 -1.132 1.680
H9 -1.969 2.273 2.542
H10 -1.013 -0.747 3.642
H11 2.369 1.419 1.308
H12 -1.069 1.078 -3.298
H13 -0.450 3.879 -1.552
H14 0.235 -3.217 -1.355
H15 3.330 -1.998 -1.836

0.0112 hartree higher:
atom x y z
O1 -3.446 -0.771 0.553
C2 -1.495 0.471 1.790
C3 0.859 0.471 0.265
C4 0.283 2.026 -2.072
F5 2.489 2.401 -3.448
C6 1.766 -2.135 -0.519
Cl7 2.881 -3.907 2.131
H8 -4.815 -1.132 1.680
H9 -1.969 2.273 2.542
H10 -1.013 -0.747 3.642
H11 2.369 1.419 1.308
H12 -1.069 1.078 -3.298
H13 -0.450 3.879 -1.552
H14 0.235 -3.217 -1.355
H15 3.330 -1.998 -1.836

COC(CCO)(Cc1ccccc1)OC

Relaxed:
atom x y z
C1 -4.004 -1.431 -4.550
O2 -2.870 0.730 -3.433
C3 -0.752 0.255 -1.845
C4 0.095 2.849 -0.918
C5 -1.888 4.303 0.575
O6 -3.879 5.230 -0.948
C7 -1.462 -1.570 0.294
C8 0.445 -1.740 2.401
C9 2.848 -2.755 1.997
C10 4.596 -2.877 3.953
C11 3.970 -1.998 6.350
C12 1.576 -1.010 6.782
C13 -0.168 -0.886 4.818
O14 1.154 -1.005 -3.211
C15 2.205 0.343 -5.278
H16 -2.582 -2.662 -5.382
H17 -5.117 -2.497 -3.181
H18 -5.250 -0.729 -6.022
H19 0.621 3.995 -2.546
H20 1.772 2.575 0.248
H21 -2.625 3.142 2.119
H22 -0.995 5.949 1.432
H23 -4.311 3.883 -2.094
H24 -3.282 -0.979 1.057
H25 -1.714 -3.429 -0.559
H26 3.341 -3.429 0.133
H27 6.448 -3.663 3.605
H28 5.331 -2.096 7.870
H29 1.061 -0.339 8.642
H30 -2.033 -0.124 5.172
H31 0.737 1.260 -6.396
H32 3.568 1.753 -4.649
H33 3.171 -1.049 -6.437

0.0237 hartree higher:
atom x y z
C1 -4.063 -1.439 -4.526
O2 -2.847 0.685 -3.469
C3 -0.693 0.148 -1.853
C4 0.040 2.828 -0.970
C5 -1.906 4.368 0.606
O6 -3.943 5.240 -0.860
C7 -1.420 -1.555 0.270
C8 0.410 -1.724 2.415
C9 2.795 -2.750 2.027
C10 4.592 -2.888 4.046
C11 4.043 -1.988 6.361
C12 1.559 -0.950 6.820
C13 -0.190 -0.909 4.849
O14 1.175 -1.033 -3.179
C15 2.217 0.380 -5.267
H16 -2.579 -2.639 -5.410
H17 -5.084 -2.551 -3.231
H18 -5.183 -0.757 -5.998
H19 0.553 4.006 -2.478
H20 1.672 2.602 0.229
H21 -2.608 3.053 2.108
H22 -0.938 5.969 1.405
H23 -4.303 3.906 -2.079
H24 -3.359 -1.059 1.041
H25 -1.757 -3.424 -0.584
H26 3.350 -3.428 0.097
H27 6.475 -3.604 3.627
H28 5.333 -2.160 7.862
H29 1.024 -0.353 8.672
H30 -2.001 -0.123 5.157
H31 0.700 1.248 -6.467
H32 3.616 1.693 -4.648
H33 3.232 -1.042 -6.468